## Tautomeric equilibria, calculated (gas phase, 298.15 K, ±1.9 kJ/mol)

tautomer A	tautomer B	ΔH (A to B) (kJ/mol)	ΔG (A to B) (kJ/mol)	B at equilibrium (%)
C#CCC=CC(=O)CC=O	C#CCC=CC(O)=CC=O	-23.8	-18.8	>99
C#CCC=CC(=O)CC=O	C#CCC=CC(=O)C=CO	-21.2	-16.9	>99
C#CCC=CC(=O)CC=O	C#CC=CC=C(O)CC=O	7.6	9.2	2
C#CCC=CC(=O)CC=O	C#CC=CCC(=O)CC=O	-1.3	-2.1	70
C#CCC=CC(=O)CCC	C#CC=CC=C(O)CCC	18.0	19.3	<1
C#CCC=CC(=O)CCC	C#CCC=CC(O)=CCC	38.1	39.2	<1
C#CCC=CC(=O)CCC	C#CC=CCC(=O)CCC	-4.4	-2.1	70
C#CCC=CC(=O)CCC	C#CC=CCC(O)=CCC	37.8	40.0	<1
C#CCC=CC(=O)CCN	C#CC=CCC(=O)CCN	-4.7	-4.2	85
C#CCC=CC(=O)CCN	C#CCC=CC(O)=CCN	22.2	24.6	<1
C#CCC=CC(=O)CCN	C#CC=CCC(O)=CCN	24.5	27.0	<1
C#CCC=CC(=O)CCN	C#CC=CC=C(O)CCN	9.7	12.7	<1